# Bonds broken and formed (computed, gas phase, 298.15 K, bond dissociation enthalpies in kJ/mol, ±2 kJ/mol)

Nc1nc(O)c[nH]1 + CCl → COc1c[nH]c(N)n1 + Cl
Broken: O-H in Nc1nc(O)c[nH]1 324.4, C-Cl in CCl 349.7
Formed: O-C in COc1c[nH]c(N)n1 225.0, H-Cl in Cl 431.1
ΔH = 674.1 - 656.1 = 18.0 kJ/mol

CN(C)CC(=O)Cc1ccccc1 + O → CN(C)CC(=O)CO + c1ccccc1
Broken: C-C in CN(C)CC(=O)Cc1ccccc1 406.7, O-H in O 496.4
Formed: C-O in CN(C)CC(=O)CO 374.9, C-H in c1ccccc1 471.0
ΔH = 903.1 - 845.9 = 57.2 kJ/mol